Computed conformers (gas phase, atoms numbered as in the SMILES, hydrogens last, ±0.1 kcal/mol)

**C=C(C)CC(=O)C(=O)COC(F)(F)F**

conformer  shape                                                                                       relative energy (kcal/mol)
1          C1-C2-C4-C5 -95°; C2-C4-C5-O6 -91°; C4-C5-C7-O8 17°; C5-C7-C9-O10 179°; C7-C9-O10-C11 -94°  0.00
2          C1-C2-C4-C5 97°; C2-C4-C5-O6 88°; C4-C5-C7-O8 -12°; C5-C7-C9-O10 -180°; C7-C9-O10-C11 -97°  0.08
3          C1-C2-C4-C5 111°; C2-C4-C5-O6 -2°; C4-C5-C7-O8 -4°; C5-C7-C9-O10 -180°; C7-C9-O10-C11 96°   0.63
4          C1-C2-C4-C5 109°; C2-C4-C5-O6 -1°; C4-C5-C7-O8 -3°; C5-C7-C9-O10 -179°; C7-C9-O10-C11 180°  0.65
5          C1-C2-C4-C5 94°; C2-C4-C5-O6 -94°; C4-C5-C7-O8 7°; C5-C7-C9-O10 178°; C7-C9-O10-C11 175°    1.43

**C=C(C)CC(=O)C(=O)CS(C)(=O)=O**

conformer  shape                                                                                        relative energy (kcal/mol)
1          C1-C2-C4-C5 112°; C2-C4-C5-O6 -4°; C4-C5-C7-O8 29°; C5-C7-C9-S10 88°; C7-C9-S10-C11 75°      0.00
2          C1-C2-C4-C5 107°; C2-C4-C5-O6 102°; C4-C5-C7-O8 -20°; C5-C7-C9-S10 -66°; C7-C9-S10-C11 109°  0.33
3          C1-C2-C4-C5 111°; C2-C4-C5-O6 -9°; C4-C5-C7-O8 26°; C5-C7-C9-S10 63°; C7-C9-S10-C11 -109°    0.44
4          C1-C2-C4-C5 102°; C2-C4-C5-O6 -93°; C4-C5-C7-O8 14°; C5-C7-C9-S10 72°; C7-C9-S10-C11 -104°   0.96
5          C1-C2-C4-C5 110°; C2-C4-C5-O6 -70°; C4-C5-C7-O8 -24°; C5-C7-C9-S10 -65°; C7-C9-S10-C11 108°  1.86